# Heats of reaction, computed (isolated molecules, 298.15 K, ±3 kJ/mol)

| reaction | ΔH (kJ/mol) |
| --- | --- |
| O=C(CO)NCCl + chlorine (ClCl) -> O=C(NCCl)C(O)Cl + hydrogen chloride (Cl) | -130.3 |
| CC(=O)COC(=O)c1cccc(C=O)c1 + methanol (CO) -> COC(C)(O)COC(=O)c1cccc(C=O)c1 | -47.5 |
| CC(=O)COC(=O)c1cccc(C=O)c1 + hydrogen ([H][H]) -> CC(=O)COC(=O)c1cccc(CO)c1 | -59.6 |